Bonds broken and formed, computed (isolated molecules, 298.15 K, bond dissociation enthalpies in kcal/mol, ±0.6 kcal/mol)

C=Cc1ccc2cccc(Br)c2c1 + hydrogen peroxide (OO) -> water (O) + C=C(O)c1ccc2cccc(Br)c2c1
Broken: H-C in C=Cc1ccc2cccc(Br)c2c1 102.6, O-O in hydrogen peroxide (OO) 50.1
Formed: H-O in water (O) 118.6, C-O in C=C(O)c1ccc2cccc(Br)c2c1 101.9
ΔH = 152.7 - 220.5 = -67.8 kcal/mol